**Deprotonation enthalpies, computed (isolated molecules, 298.15 K, ±0.02 eV)**

CCC1CNC(=O)C1:

ion formed: atom, deprotonation enthalpy (eV)
CCC1C[N-]C(=O)C1: N, 15.712
CCC1[CH-]C(=O)NC1: C, 16.257

CCN1CC(C)CC1=O:

CCN1CC(C)[CH-]C1=O: C, 16.223

CCN1CC(O)CC1=O:

CCN1CC([O-])CC1=O: O, 15.753
CCN1CC(O)[CH-]C1=O: C, 15.847

CCN1CCCC1=O:

CCN1CC[CH-]C1=O: C, 16.295

CN(C)C1CNC(=O)C1:

CN(C)C1C[N-]C(=O)C1: N, 15.635
CN(C)C1[CH-]C(=O)NC1: C, 16.077